# Calculated conformers (gas phase, atoms numbered as in the SMILES, hydrogens last, ±0.4 kJ/mol)

## COc1[nH]ncc1[Si@](C)(CCl)CCC[C@]12CCN[C@H]1CSCS2

{"conformer": "1", "shape": "C1-O2-C3-N4 -42°; C6-C7-Si8-C9 -74°; C7-Si8-C10-Cl11 -64°; C7-Si8-C12-C13 20°; Si8-C12-C13-C14 63°; C14 on C15 axial; C16 on C15 equatorial; N18 on C19 axial", "relative_energy_kj_per_mol": 0.0}
{"conformer": "2", "shape": "C1-O2-C3-N4 -1°; C6-C7-Si8-C9 -121°; C7-Si8-C10-Cl11 161°; C7-Si8-C12-C13 174°; Si8-C12-C13-C14 -83°; C14 on C15 axial; C16 on C15 equatorial; N18 on C19 axial", "relative_energy_kj_per_mol": 12.3}
{"conformer": "3", "shape": "C1-O2-C3-N4 1°; C6-C7-Si8-C9 71°; C7-Si8-C10-Cl11 -172°; C7-Si8-C12-C13 66°; Si8-C12-C13-C14 -168°; C14 on C15 axial; C16 on C15 equatorial; N18 on C19 axial", "relative_energy_kj_per_mol": 17.1}
{"conformer": "4", "shape": "C1-O2-C3-N4 -2°; C6-C7-Si8-C9 147°; C7-Si8-C10-Cl11 -170°; C7-Si8-C12-C13 62°; Si8-C12-C13-C14 -175°; C14 on C15 axial; C16 on C15 equatorial; N18 on C19 axial", "relative_energy_kj_per_mol": 17.8}
{"conformer": "5", "shape": "C1-O2-C3-N4 -17°; C6-C7-Si8-C9 -96°; C7-Si8-C10-Cl11 -51°; C7-Si8-C12-C13 74°; Si8-C12-C13-C14 -64°", "relative_energy_kj_per_mol": 19.2}

## COc1[nH]ncc1[Si@](C)(CCl)CCC[C@]12CCN[C@@H]1CSCS2

{"conformer": "1", "shape": "C1-O2-C3-N4 19°; C6-C7-Si8-C9 100°; C7-Si8-C10-Cl11 -178°; C7-Si8-C12-C13 67°; Si8-C12-C13-C14 -66°; C14 on C15 axial; C16 on C15 equatorial; N18 on C19 equatorial", "relative_energy_kj_per_mol": 0.0}
{"conformer": "2", "shape": "C1-O2-C3-N4 -162°; C6-C7-Si8-C9 115°; C7-Si8-C10-Cl11 -177°; C7-Si8-C12-C13 21°; Si8-C12-C13-C14 67°; C14 on C15 axial; C16 on C15 equatorial; N18 on C19 equatorial", "relative_energy_kj_per_mol": 2.9}
{"conformer": "3", "shape": "C1-O2-C3-N4 151°; C6-C7-Si8-C9 -119°; C7-Si8-C10-Cl11 -174°; C7-Si8-C12-C13 72°; Si8-C12-C13-C14 -170°; C14 on C15 axial; C16 on C15 equatorial; N18 on C19 equatorial", "relative_energy_kj_per_mol": 7.3}
{"conformer": "4", "shape": "C1-O2-C3-N4 -1°; C6-C7-Si8-C9 -123°; C7-Si8-C10-Cl11 167°; C7-Si8-C12-C13 -176°; Si8-C12-C13-C14 -169°; C14 on C15 axial; C16 on C15 equatorial; N18 on C19 equatorial", "relative_energy_kj_per_mol": 10.7}
{"conformer": "5", "shape": "C1-O2-C3-N4 0°; C6-C7-Si8-C9 112°; C7-Si8-C10-Cl11 174°; C7-Si8-C12-C13 34°; Si8-C12-C13-C14 69°; C14 on C15 axial; C16 on C15 equatorial; N18 on C19 equatorial", "relative_energy_kj_per_mol": 15.2}

## COc1[nH]ncc1[Si@](C)(CCl)CCC[C@@]12CCN[C@H]1CSCS2

{"conformer": "1", "shape": "C1-O2-C3-N4 13°; C6-C7-Si8-C9 -50°; C7-Si8-C10-Cl11 66°; C7-Si8-C12-C13 52°; Si8-C12-C13-C14 -75°; C14 on C15 axial; C16 on C15 equatorial; N18 on C19 equatorial", "relative_energy_kj_per_mol": 0.0}
{"conformer": "2", "shape": "C1-O2-C3-N4 -5°; C6-C7-Si8-C9 168°; C7-Si8-C10-Cl11 -178°; C7-Si8-C12-C13 -56°; Si8-C12-C13-C14 83°; C14 on C15 axial; C16 on C15 equatorial; N18 on C19 equatorial", "relative_energy_kj_per_mol": 5.9}
{"conformer": "3", "shape": "C1-O2-C3-N4 -6°; C6-C7-Si8-C9 -47°; C7-Si8-C10-Cl11 -179°; C7-Si8-C12-C13 76°; Si8-C12-C13-C14 -59°; C14 on C15 axial; C16 on C15 equatorial; N18 on C19 equatorial", "relative_energy_kj_per_mol": 12.3}
{"conformer": "4", "shape": "C1-O2-C3-N4 -1°; C6-C7-Si8-C9 5°; C7-Si8-C10-Cl11 170°; C7-Si8-C12-C13 179°; Si8-C12-C13-C14 177°; C14 on C15 axial; C16 on C15 equatorial; N18 on C19 equatorial", "relative_energy_kj_per_mol": 16.3}
{"conformer": "5", "shape": "C1-O2-C3-N4 -6°; C6-C7-Si8-C9 -150°; C7-Si8-C10-Cl11 61°; C7-Si8-C12-C13 172°; Si8-C12-C13-C14 172°; C14 on C15 axial; C16 on C15 equatorial; N18 on C19 equatorial", "relative_energy_kj_per_mol": 19.0}

## COc1[nH]nnc1/C(C)=N\O

{"conformer": "1", "shape": "C1-O2-C3-N4 142°; N6-C7-C8-C9 -41°; C8-N10-O11-H19 -174°", "relative_energy_kj_per_mol": 0.0}
{"conformer": "2", "shape": "C1-O2-C3-N4 -140°; N6-C7-C8-C9 39°; C8-N10-O11-H19 174°", "relative_energy_kj_per_mol": 0.1}
{"conformer": "3", "shape": "C1-O2-C3-N4 -1°; N6-C7-C8-C9 -179°; C8-N10-O11-H19 0°; hydrogen bond O11-H···N6 1.80 Å", "relative_energy_kj_per_mol": 12.5}

## COc1[nH]nnc1C(F)(F)[Si@](C)(C/C=N/O)CP(C)C

{"conformer": "1", "shape": "C1-O2-C3-N4 -172°; N6-C7-C8-F9 116°; C7-C8-Si11-C12 174°; C8-Si11-C13-C14 -177°; Si11-C13-C14-N15 -98°", "relative_energy_kj_per_mol": 0.0}
{"conformer": "2", "shape": "C1-O2-C3-N4 19°; N6-C7-C8-F9 66°; C7-C8-Si11-C12 -177°; C8-Si11-C13-C14 -172°; Si11-C13-C14-N15 -98°", "relative_energy_kj_per_mol": 11.8}
{"conformer": "3", "shape": "C1-O2-C3-N4 -107°; N6-C7-C8-F9 166°; C7-C8-Si11-C12 -174°; C8-Si11-C13-C14 -36°; Si11-C13-C14-N15 -87°", "relative_energy_kj_per_mol": 12.4}
{"conformer": "4", "shape": "C1-O2-C3-N4 2°; N6-C7-C8-F9 123°; C7-C8-Si11-C12 -63°; C8-Si11-C13-C14 163°; Si11-C13-C14-N15 -107°", "relative_energy_kj_per_mol": 16.2}
{"conformer": "5", "shape": "C1-O2-C3-N4 1°; N6-C7-C8-F9 44°; C7-C8-Si11-C12 56°; C8-Si11-C13-C14 175°; Si11-C13-C14-N15 -95°", "relative_energy_kj_per_mol": 20.3}

## COc1c(Br)cc([C@](S)(Cl)[C@H](NC#CC(N)=O)C(C)C)cc1NO

{"conformer": "1", "shape": "C1-O2-C3-C4 -92°; C6-C7-C8-S9 173°; C7-C8-S9-H29 -66°; C7-C8-C11-N12 -86°; C8-C11-N12-C13 69°; hydrogen bond O24-H···O17 1.81 Å", "relative_energy_kj_per_mol": 0.0}
{"conformer": "2", "shape": "C1-O2-C3-C4 89°; C6-C7-C8-S9 -60°; C7-C8-S9-H29 167°; C7-C8-C11-N12 -177°; C8-C11-N12-C13 155°", "relative_energy_kj_per_mol": 3.4}
{"conformer": "3", "shape": "C1-O2-C3-C4 -80°; C6-C7-C8-S9 -54°; C7-C8-S9-H29 170°; C7-C8-C11-N12 175°; C8-C11-N12-C13 138°", "relative_energy_kj_per_mol": 9.9}
{"conformer": "4", "shape": "C1-O2-C3-C4 -79°; C6-C7-C8-S9 -18°; C7-C8-S9-H29 -62°; C7-C8-C11-N12 61°; C8-C11-N12-C13 -84°", "relative_energy_kj_per_mol": 11.7}
{"conformer": "5", "shape": "C1-O2-C3-C4 -89°; C6-C7-C8-S9 -52°; C7-C8-S9-H29 -39°; C7-C8-C11-N12 -178°; C8-C11-N12-C13 163°", "relative_energy_kj_per_mol": 14.9}